**Calculated vibrations of Oc1nc([C@H](O)[C@H]2C[C@@H]3OCN[C@H]23)cs1, C9H12N2O3S (isolated molecules, harmonic)**

Harmonic vibrations (cm^-1): 34, 49, 54, 77, 188, 193, 219, 240, 266, 285, 317, 347, 396, 409, 440, 471, 567, 581, 613, 653, 662, 705, 723, 734, 754, 797, 827, 860, 868, 878, 912, 946, 968, 996, 1012, 1023, 1046, 1085, 1108, 1139, 1151, 1152, 1169, 1185, 1210, 1227, 1238, 1246, 1267, 1273, 1292, 1336, 1346, 1370, 1392, 1396, 1410, 1423, 1462, 1474, 1535, 1568, 1586, 3012, 3030, 3076, 3090, 3122, 3133, 3139, 3144, 3267, 3515, 3789, 3836
Zero-point energy: 5.846 eV
Entropy at 298.15 K (vibrations below 60 cm^-1 counted as 60): 481.4 J/(mol K)
Rotational constants (GHz): 1.239, 0.270, 0.254